**Heats of reaction, calculated (isolated molecules, 298.15 K, ±3 kJ/mol)**

reaction,heat of reaction (kJ/mol)
COC(=O)C(O)(C#N)CC(C)(C)C + methane (C) → neopentane (CC(C)(C)C) + COC(=O)C(C)(O)C#N,-1